# Vibrations of C=CO[C@H](/C=C\CN)C(F)F, C7H11F2NO, calculated (isolated molecules, harmonic)

Harmonic vibrations (cm^-1): 29, 63, 75, 89, 144, 159, 179, 234, 254, 294, 332, 411, 432, 466, 557, 593, 620, 642, 718, 751, 862, 877, 925, 965, 995, 996, 1013, 1066, 1074, 1109, 1121, 1127, 1170, 1192, 1241, 1259, 1301, 1313, 1344, 1363, 1381, 1412, 1439, 1447, 1461, 1541, 1655, 1682, 1712, 3014, 3061, 3101, 3108, 3155, 3162, 3176, 3211, 3263, 3491, 3578
Zero-point energy: 112.1 kcal/mol
Entropy at 298.15 K (vibrations below 60 cm^-1 counted as 60): 454.0 J/(mol K)
Rotational constants (GHz): 1.131, 0.960, 0.630